Computed electron affinities of radicals (isolated molecules, 298.15 K, from a machine-learned potential, ±0.02 eV):

{"radical": "[CH2]S(=O)C=C=CCF", "anion": "[CH2-]S(=O)C=C=CCF", "electron_affinity_ev": 2.079}